**Tautomers (computed, gas phase, 298.15 K, ±0.9 kcal/mol)**

| tautomer A | tautomer B | ΔH (A to B) (kcal/mol) | ΔG (A to B) (kcal/mol) |
| --- | --- | --- | --- |
| CC(C)c1cnnc(OCOB(O)Cc2nnon2)n1 | CC(C)=C1C=NN=C(OCOB(O)Cc2nnon2)N1 | 12.7 | 11.2 |
| CC(C)c1cnnc(OCOB(O)Cc2nnon2)n1 | CC(C)=C1C=NNC(OCOB(O)Cc2nnon2)=N1 | 5.3 | 4.7 |